**Geometry and vibrations, computed (gas phase, Å, at the energy minimum)**

**O=C(Oc1ncon1)[C@]12NCC[C@@]13CCNC[C@H]3CNCS2, C13H19N5O3S**

41
O=C(Oc1ncon1)[C@]12NCC[C@@]13CCNC[C@H]3CNCS2 C13H19N5O3S
O -0.2170 -1.7786 1.0357
C 0.7567 -1.1842 0.6764
O 1.9948 -1.8109 0.6080
C 1.9766 -3.1105 0.9597
N 1.9851 -3.5256 2.2629
C 2.0295 -4.8059 2.1061
O 2.0538 -5.2101 0.8360
N 2.0171 -4.0482 0.0581
C 0.8898 0.3261 0.4956
N 1.1964 0.9028 1.7990
C -0.0382 0.8580 2.5982
C -1.1790 0.9162 1.5640
C -0.4909 0.9867 0.1789
C -0.2904 2.4675 -0.1987
C -1.5958 3.1435 -0.5872
N -2.2005 2.4107 -1.6930
C -2.5471 1.0613 -1.2669
C -1.2859 0.2722 -0.9278
C -0.4492 0.0126 -2.1835
N 0.6333 -0.9334 -1.9034
C 1.9759 -0.4171 -1.9635
S 2.2623 0.7751 -0.6071
H 2.0518 -5.5692 2.8643
H 1.9832 0.4433 2.2393
H -0.0503 1.7063 3.2804
H -0.1129 -0.0585 3.1880
H -1.8137 1.7840 1.7274
H -1.7984 0.0260 1.6361
H 0.3909 2.5464 -1.0429
H 0.1753 2.9905 0.6379
H -1.3890 4.1632 -0.9111
H -2.2735 3.2059 0.2777
H -3.0299 2.8919 -2.0128
H -3.2126 1.0629 -0.3899
H -3.0779 0.5618 -2.0791
H -1.5992 -0.7013 -0.5479
H -1.1037 -0.4057 -2.9507
H -0.0502 0.9458 -2.5849
H 0.5559 -1.7828 -2.4409
H 2.2089 0.1302 -2.8838
H 2.6679 -1.2493 -1.8545

Harmonic vibrations (cm^-1): 20, 48, 61, 95, 107, 126, 141, 157, 172, 188, 208, 224, 256, 281, 284, 318, 327, 351, 359, 372, 404, 421, 443, 481, 489, 510, 544, 561, 599, 622, 635, 671, 705, 713, 746, 765, 814, 816, 835, 858, 880, 899, 905, 910, 933, 940, 947, 952, 960, 973, 984, 998, 1015, 1023, 1035, 1054, 1078, 1094, 1104, 1113, 1148, 1153, 1168, 1178, 1182, 1185, 1199, 1224, 1234, 1248, 1262, 1282, 1289, 1301, 1309, 1324, 1327, 1343, 1357, 1360, 1372, 1386, 1401, 1407, 1430, 1437, 1468, 1482, 1488, 1496, 1501, 1508, 1509, 1518, 1536, 1538, 1612, 1808, 2942, 2945, 2988, 3029, 3034, 3061, 3064, 3068, 3081, 3083, 3088, 3089, 3104, 3121, 3134, 3278, 3534, 3538, 3574
Zero-point energy: 9.190 eV
Entropy at 298.15 K (vibrations below 60 cm^-1 counted as 60): 574.9 J/(mol K)
Rotational constants (GHz): 0.553, 0.191, 0.182

**O=C(Oc1ncon1)[C@]12NCC[C@@]13CCNC[C@@H]3CNCS2, C13H19N5O3S**

41
O=C(Oc1ncon1)[C@]12NCC[C@@]13CCNC[C@@H]3CNCS2 C13H19N5O3S
O -0.9319 -1.0078 2.6932
C -0.4134 -0.7184 1.6512
O 0.9954 -0.7467 1.5483
C 1.6181 -0.6876 2.7357
N 2.1823 -1.7804 3.3339
C 2.6838 -1.2436 4.3957
O 2.4849 0.0702 4.5034
N 1.7649 0.4445 3.3665
C -1.1405 -0.7715 0.2882
N -1.2689 -2.1768 -0.0579
C 0.0494 -2.5643 -0.6273
C 0.7044 -1.2535 -1.1357
C -0.4279 -0.2204 -0.9729
C -1.3292 -0.3777 -2.2240
C -0.6447 0.1715 -3.4735
N -0.2335 1.5616 -3.2916
C 0.6258 1.7397 -2.1259
C -0.1635 1.2918 -0.9059
C 0.3425 1.8744 0.4009
N -0.5279 1.4688 1.4992
C -1.9578 1.5917 1.3653
S -2.7213 0.0731 0.5931
H 3.2319 -1.7217 5.1887
H -1.5164 -2.7304 0.7521
H 0.6862 -3.0415 0.1191
H -0.1140 -3.2720 -1.4388
H 1.0077 -1.3541 -2.1737
H 1.5856 -1.0056 -0.5557
H -2.2638 0.1577 -2.0616
H -1.5748 -1.4267 -2.3847
H -1.3508 0.1339 -4.3030
H 0.2025 -0.4720 -3.7476
H 0.2389 1.8864 -4.1241
H 1.5706 1.1783 -2.1892
H 0.8746 2.7988 -2.0429
H -1.1531 1.7385 -1.0527
H 1.3493 1.5350 0.6466
H 0.3732 2.9657 0.2905
H -0.1865 1.7629 2.4022
H -2.2614 2.4456 0.7579
H -2.3908 1.6826 2.3569

Harmonic vibrations (cm^-1): 34, 50, 60, 96, 123, 135, 143, 156, 178, 202, 216, 242, 286, 290, 311, 327, 335, 353, 356, 378, 402, 422, 439, 490, 499, 520, 551, 593, 611, 622, 625, 666, 669, 704, 727, 759, 795, 808, 846, 866, 868, 889, 898, 910, 921, 926, 940, 950, 969, 974, 983, 987, 1013, 1019, 1034, 1058, 1081, 1087, 1121, 1131, 1144, 1148, 1162, 1167, 1177, 1192, 1205, 1217, 1229, 1243, 1266, 1274, 1291, 1299, 1305, 1309, 1328, 1336, 1354, 1360, 1364, 1389, 1399, 1422, 1430, 1444, 1486, 1492, 1499, 1501, 1506, 1514, 1518, 1525, 1532, 1539, 1602, 1770, 2947, 2962, 2981, 3014, 3039, 3043, 3064, 3066, 3078, 3084, 3086, 3109, 3120, 3131, 3160, 3278, 3534, 3537, 3569
Zero-point energy: 9.198 eV
Entropy at 298.15 K (vibrations below 60 cm^-1 counted as 60): 569.0 J/(mol K)
Rotational constants (GHz): 0.493, 0.208, 0.205